Calculated positions (Å), relaxed positions (Å), forces (eV/Å, ±0.009) and work on the way back, half of force times distance (eV), distorted molecules. Atoms in the order of the SMILES, hydrogens last

## C#CCOC(=S)CCCl

Positions:
C1 2.163 -1.786 -2.891
C2 1.187 -1.514 -2.325
C3 0.011 -1.137 -1.632
O4 0.283 -0.085 -0.570
C5 -0.758 0.376 0.095
S6 -2.293 -0.079 -0.057
C7 -0.212 1.411 1.065
C8 -0.629 1.067 2.523
Cl9 0.132 -0.381 3.023
H10 3.070 -2.133 -3.331
H11 -0.527 -2.018 -1.138
H12 -0.772 -0.710 -2.391
H13 -0.668 2.275 0.768
H14 0.908 1.540 0.963
H15 -1.701 0.902 2.623
H16 -0.309 1.961 3.169

Relaxed positions:
C1 2.191 -1.798 -2.877
C2 1.193 -1.477 -2.285
C3 -0.037 -1.118 -1.596
O4 0.279 -0.099 -0.634
C5 -0.725 0.375 0.097
S6 -2.284 -0.086 -0.015
C7 -0.219 1.423 1.056
C8 -0.613 1.134 2.489
Cl9 0.168 -0.364 3.068
H10 3.075 -2.076 -3.394
H11 -0.468 -1.973 -1.076
H12 -0.785 -0.735 -2.290
H13 -0.661 2.378 0.767
H14 0.862 1.496 0.965
H15 -1.685 0.987 2.575
H16 -0.291 1.934 3.147

Forces:
C1 4.378 -1.508 -2.373
C2 -3.021 1.318 2.399
C3 -3.447 0.695 0.518
O4 0.286 -1.846 -2.169
C5 1.354 0.215 0.524
S6 -0.751 -0.091 -0.044
C7 0.956 -2.202 1.074
C8 0.193 2.781 -0.404
Cl9 0.839 -1.252 0.663
H10 -0.173 0.171 -0.057
H11 0.901 1.257 -0.489
H12 1.372 -0.522 1.533
H13 -1.163 2.623 -0.451
H14 -1.347 -0.428 0.180
H15 0.093 0.292 -0.230
H16 -0.470 -1.504 -0.672

Work:
C1 0.054
C2 0.063
C3 0.099
O4 0.082
C5 0.023
S6 -0.004
C7 -0.021
C8 0.102
Cl9 0.019
H10 0.006
H11 0.040
H12 0.075
H13 0.131
H14 0.041
H15 0.019
H16 0.023

Sum of the work: 0.751 eV. Energy above the relaxed shape: 0.753 eV

## C=C/C=C/C=C/C(C)=O

Positions:
C1 -2.591 -0.637 -3.453
C2 -2.381 -0.646 -2.083
C3 -1.095 -0.293 -1.418
C4 -0.903 -0.224 -0.056
C5 0.287 -0.006 0.522
C6 0.419 0.022 1.934
C7 1.689 0.319 2.535
C8 2.956 0.800 1.774
O9 1.761 0.465 3.765
H10 -3.552 -0.811 -3.850
H11 -1.732 -0.396 -4.076
H12 -3.267 -0.844 -1.407
H13 -0.222 -0.032 -2.075
H14 -1.839 -0.459 0.548
H15 1.121 0.279 -0.082
H16 -0.429 -0.094 2.664
H17 3.133 -0.052 1.103
H18 2.754 1.656 1.200
H19 3.748 0.997 2.391

Relaxed positions:
C1 -2.544 -0.623 -3.385
C2 -2.393 -0.594 -2.054
C3 -1.140 -0.278 -1.402
C4 -0.979 -0.251 -0.064
C5 0.278 0.066 0.572
C6 0.451 0.097 1.907
C7 1.724 0.418 2.576
C8 2.936 0.740 1.737
O9 1.783 0.419 3.792
H10 -3.493 -0.864 -3.838
H11 -1.716 -0.403 -4.045
H12 -3.236 -0.817 -1.412
H13 -0.292 -0.056 -2.042
H14 -1.823 -0.472 0.579
H15 1.113 0.287 -0.084
H16 -0.373 -0.121 2.576
H17 3.184 -0.097 1.085
H18 2.748 1.607 1.105
H19 3.772 0.945 2.397

Forces:
C1 1.839 0.361 2.740
C2 -0.498 0.423 -0.346
C3 -0.049 0.085 -0.689
C4 -5.224 -1.486 -2.503
C5 2.240 1.027 4.924
C6 -0.626 -0.380 -2.314
C7 1.809 2.660 2.331
C8 -2.973 -2.974 -1.563
O9 -0.471 -0.798 -0.570
H10 -0.719 -0.233 -0.494
H11 -0.408 -0.119 -0.165
H12 1.202 0.161 -0.767
H13 -0.919 -0.409 0.524
H14 1.475 0.342 -0.462
H15 0.517 -0.172 -0.251
H16 0.898 -0.106 -1.089
H17 0.710 0.462 -0.188
H18 -0.465 1.056 -0.888
H19 1.662 0.099 1.769

Work:
C1 0.139
C2 0.009
C3 -0.004
C4 0.229
C5 0.150
C6 0.007
C7 0.211
C8 0.148
O9 0.005
H10 -0.018
H11 -0.005
H12 0.023
H13 0.046
H14 0.002
H15 -0.003
H16 0.074
H17 0.009
H18 0.018
H19 0.023

Sum of the work: 1.063 eV. Energy above the relaxed shape: 1.054 eV